**Bond strengths, computed (gas phase, 298.15 K, machine-learned potential, ±1.9 kJ/mol)**

CC=NCBr:

bond  radicals formed    bond dissociation enthalpy (kJ/mol)
C-Br  [CH2]N=CC + [Br]   243
C-N   CC=[N] + [CH2]Br   309
C-H   CC=N[CH]Br + [H]   364
C-H   [CH2]C=NCBr + [H]  379
C-C   [CH3] + [CH]=NCBr  389
C-H   C[C]=NCBr + [H]    410

OCCC=CCl:

bond  radicals formed      bond dissociation enthalpy (kJ/mol)
C-C   [CH2]O + [CH2]C=CCl  298
C-H   OC[CH]C=CCl + [H]    362
C-H   O[CH]CC=CCl + [H]    397
C-O   [OH] + [CH2]CC=CCl   397
C-Cl  [CH]=CCCO + [Cl]     398
C-C   [CH2]CO + [CH]=CCl   431
O-H   [O]CCC=CCl + [H]     441
C-H   OCC[C]=CCl + [H]     450
C-H   OCCC=[C]Cl + [H]     456

CN=C(CF)CC1CO1:

bond  radicals formed           bond dissociation enthalpy (kJ/mol)
C-N   [CH3] + [N]=C(CF)CC1CO1   306
C-C   [CH2]C(CF)=NC + [CH]1CO1  355
C-C   CN=[C]CF + [CH2]C1CO1     357
C-C   CN=[C]CC1CO1 + [CH2]F     363
C-H   [CH2]N=C(CF)CC1CO1 + [H]  367
C-H   CN=C([CH]C1CO1)CF + [H]   367
C-H   CN=C([CH]F)CC1CO1 + [H]   371
C-F   [CH2]C(CC1CO1)=NC + [F]   420
C-H   CN=C(CF)C[C]1CO1 + [H]    426
C-H   CN=C(CF)CC1[CH]O1 + [H]   436

NC(O)CC(=O)O:

bond  radicals formed        bond dissociation enthalpy (kJ/mol)
C-C   N[CH]O + [CH2]C(=O)O   357
C-N   [NH2] + O=C(O)C[CH]O   371
C-H   N[C](O)CC(=O)O + [H]   391
C-O   N[CH]CC(=O)O + [OH]    398
C-C   [CH2]C(N)O + O=[C]O    401
C-H   NC(O)[CH]C(=O)O + [H]  406
N-H   [NH]C(O)CC(=O)O + [H]  430
O-H   NC([O])CC(=O)O + [H]   458
C-O   NC(O)C[C]=O + [OH]     463
O-H   NC(O)CC([O])=O + [H]   467

OCc1cscc1Br:

bond  radicals formed        bond dissociation enthalpy (kJ/mol)
C-O   [OH] + [CH2]c1cscc1Br  343
C-H   O[CH]c1cscc1Br + [H]   352
C-Br  OCc1[c]csc1 + [Br]     355
C-C   [CH2]O + Brc1[c]csc1   436
O-H   [O]Cc1cscc1Br + [H]    441
C-H   OCc1[c]scc1Br + [H]    493
C-H   OCc1cs[c]c1Br + [H]    499

CCC(C)(C)C(=O)O:

bond  radicals formed             bond dissociation enthalpy (kJ/mol)
C-C   [CH2]C + C[C](C)C(=O)O      329
C-C   CC[C](C)C(=O)O + [CH3]      335
C-C   CC[C](C)C + O=[C]O          376
C-C   [CH3] + [CH2]C(C)(C)C(=O)O  377
C-H   C[CH]C(C)(C)C(=O)O + [H]    416
C-H   [CH2]CC(C)(C)C(=O)O + [H]   424
C-H   [CH2]C(C)(CC)C(=O)O + [H]   428
C-O   CCC(C)(C)[C]=O + [OH]       454
O-H   CCC(C)(C)C([O])=O + [H]     455

CC(=O)NCCN=[N+]=[N-]:

bond  radicals formed                  bond dissociation enthalpy (kJ/mol)
C-N   [CH2]CNC(C)=O + [N]=[N+]=[N-]    310
C-C   [CH2]NC(C)=O + [CH2]N=[N+]=[N-]  320
C-C   [CH3] + [N-]=[N+]=NCCN[C]=O      374
C-H   CC(=O)NC[CH]N=[N+]=[N-] + [H]    387
C-H   CC(=O)N[CH]CN=[N+]=[N-] + [H]    400
C-N   C[C]=O + [N-]=[N+]=NCC[NH]       408
C-N   CC([NH])=O + [CH2]CN=[N+]=[N-]   409
C-H   [CH2]C(=O)NCCN=[N+]=[N-] + [H]   413
N-H   CC(=O)[N]CCN=[N+]=[N-] + [H]     456

CSc1ccc(CO)o1:

bond  radicals formed          bond dissociation enthalpy (kJ/mol)
C-S   [CH3] + OCc1ccc([S])o1   249
C-O   [CH2]c1ccc(SC)o1 + [OH]  321
C-H   CSc1ccc([CH]O)o1 + [H]   335
C-S   C[S] + OCc1cc[c]o1       392
C-H   [CH2]Sc1ccc(CO)o1 + [H]  400
O-H   CSc1ccc(C[O])o1 + [H]    445
C-C   CSc1cc[c]o1 + [CH2]O     448
C-H   CSc1c[c]c(CO)o1 + [H]    501
C-H   CSc1[c]cc(CO)o1 + [H]    503